**Vibrations, computed (gas phase, harmonic)**

CSc1cnccn1, C5H6N2S:

Vibrational wavenumbers, cm⁻¹: 72, 151, 187, 195, 338, 412, 450, 485, 625, 743, 763, 779, 848, 947, 983, 984, 989, 1022, 1067, 1159, 1190, 1218, 1310, 1360, 1417, 1465, 1480, 1495, 1561, 1611, 3063, 3163, 3166, 3172, 3183, 3204
Zero-point energy: 277 kJ/mol
Entropy at 298.15 K (vibrations below 60 cm^-1 counted as 60): 359.2 J/(mol K)
Rotational constants (GHz): 4.450, 1.251, 0.983

CC(=O)CN(CCCN1CCCC1)c1[nH]nc2cnnnc12, C14H21N7O:

Vibrational wavenumbers, cm⁻¹: 15, 29, 38, 47, 61, 64, 76, 94, 111, 142, 146, 160, 188, 219, 236, 248, 288, 309, 329, 356, 400, 413, 421, 431, 481, 509, 535, 552, 604, 613, 615, 639, 647, 677, 710, 756, 772, 793, 799, 802, 869, 874, 894, 902, 906, 922, 944, 949, 964, 975, 979, 990, 1012, 1038, 1069, 1076, 1081, 1099, 1118, 1132, 1153, 1169, 1189, 1192, 1201, 1226, 1241, 1254, 1262, 1282, 1297, 1298, 1301, 1319, 1330, 1337, 1346, 1363, 1369, 1380, 1387, 1398, 1401, 1408, 1428, 1440, 1468, 1471, 1477, 1483, 1485, 1494, 1497, 1504, 1513, 1515, 1531, 1536, 1556, 1604, 1674, 1768, 2954, 2962, 2964, 3040, 3042, 3044, 3057, 3062, 3072, 3080, 3086, 3090, 3094, 3098, 3111, 3117, 3128, 3129, 3136, 3166, 3180
Zero-point energy: 947 kJ/mol
Entropy at 298.15 K (vibrations below 60 cm^-1 counted as 60): 622.9 J/(mol K)
Rotational constants (GHz): 0.378, 0.218, 0.151

CN(C)c1nnc(NC(F)(F)F)o1, C5H7F3N4O:

Vibrational wavenumbers, cm⁻¹: 27, 51, 76, 91, 132, 174, 193, 210, 272, 306, 353, 382, 390, 455, 522, 560, 566, 628, 640, 703, 721, 749, 843, 918, 947, 986, 1025, 1072, 1091, 1133, 1182, 1191, 1228, 1234, 1283, 1313, 1385, 1451, 1459, 1474, 1485, 1496, 1505, 1512, 1524, 1645, 1718, 3008, 3018, 3111, 3112, 3164, 3165, 3598
Zero-point energy: 374 kJ/mol
Entropy at 298.15 K (vibrations below 60 cm^-1 counted as 60): 462.4 J/(mol K)
Rotational constants (GHz): 1.875, 0.435, 0.385